Reaction energies, computed (isolated molecules, 298.15 K, machine-learned potential, ±4 kJ/mol)

reaction,type,heat of reaction (kJ/mol)
N#Cc1ccc2cc(N)oc2c1 + ClCl = N#Cc1cc2oc(N)cc2cc1Cl + Cl,chlorination of the aromatic ring,-113
NC(=O)c1cc2ccc(C(=O)O)cc2o1 + O = N + O=C(O)c1ccc2cc(C(=O)O)oc2c1,hydrolysis of the C(=O)-N bond,18
NC(=O)c1cc2ccc(C=O)cc2o1 + O[N+](=O)[O-] = NC(=O)c1cc2cc([N+](=O)[O-])c(C=O)cc2o1 + O,nitration of the aromatic ring with nitric acid,-100
NC(=O)c1cc2ccc(S)cc2o1 + O[N+](=O)[O-] = NC(=O)c1cc2c([N+](=O)[O-])cc(S)cc2o1 + O,nitration of the aromatic ring with nitric acid,-119
NC(=O)c1ccc2cc(Br)oc2c1 + O[N+](=O)[O-] = NC(=O)c1ccc2cc(Br)oc2c1[N+](=O)[O-] + O,nitration of the aromatic ring with nitric acid,-85
NC(=O)c1ccc2cc(C(=O)O)oc2c1 + O = N + O=C(O)c1ccc2cc(C(=O)O)oc2c1,hydrolysis of the C(=O)-N bond,-1
NC(=O)c1ccc2cc(C(F)(F)F)oc2c1 + ClCl = NC(=O)c1ccc2cc(C(F)(F)F)oc2c1Cl + Cl,chlorination of the aromatic ring,-103